# Calculated tautomers (gas phase, 298.15 K, ±0.8 kcal/mol)

| tautomer A | tautomer B | ΔH (A to B) (kcal/mol) | ΔG (A to B) (kcal/mol) |
| --- | --- | --- | --- |
| C=C(O)Nc1cc(OC(C)=O)cc(C(=O)OC)c1 | COC(=O)c1cc(NC(C)=O)cc(OC(C)=O)c1 | -24.4 | -25.0 |
| C=C(O)Nc1cc(OC(=C)O)cc(C(=O)OC)c1 | COC(=O)c1cc(NC(C)=O)cc(OC(C)=O)c1 | -49.0 | -50.1 |
| C=C(O)Oc1cc(NC(C)=O)cc(C(=O)OC)c1 | COC(=O)c1cc(NC(C)=O)cc(OC(C)=O)c1 | -24.5 | -25.1 |
| C=C(O)Oc1cc(N=C(C)O)cc(C(=O)OC)c1 | COC(=O)c1cc(NC(C)=O)cc(OC(C)=O)c1 | -35.3 | -36.5 |